# Tautomers (calculated, isolated molecules, 298.15 K, machine-learned potential, ±4 kJ/mol)

| tautomer A | tautomer B | ΔH (A to B) (kJ/mol) | ΔG (A to B) (kJ/mol) |
| --- | --- | --- | --- |
| Nc1nn[nH]c1OCC#Cc1ccc2c3c(nnc2c1)CC3 | Nc1n[nH]nc1OCC#Cc1ccc2c3c(nnc2c1)CC3 | -29.4 | -32.8 |
| Nc1nn[nH]c1OCC#Cc1ccc2c3c(nnc2c1)CC3 | Nc1[nH]nnc1OCC#Cc1ccc2c3c(nnc2c1)CC3 | -4.8 | -7.1 |
| Nc1nn[nH]c1OCC#Cc1ccc2c3c(nnc2c1)CC3 | N=c1[nH][nH]nc1OCC#Cc1ccc2c3c(nnc2c1)CC3 | 58.6 | 60.4 |